Acidities, calculated (gas phase, 298.15 K, ±2 kJ/mol)

CC(=O)Oc1c[nH]c(C(C)C)n1

| ion formed | atom | deprotonation enthalpy (kJ/mol) |
| --- | --- | --- |
| CC(=O)Oc1c[n-]c(C(C)C)n1 | N | 1425 |
| [CH2-]C(=O)Oc1c[nH]c(C(C)C)n1 | C | 1537 |

C=CCC(=O)NCBr

| ion formed | atom | deprotonation enthalpy (kJ/mol) |
| --- | --- | --- |
| C=C[CH-]C(=O)NCBr | C | 1454 |

CC(S)CCl

| ion formed | atom | deprotonation enthalpy (kJ/mol) |
| --- | --- | --- |
| CC([S-])CCl | S | 1435 |

O=C(CBr)C(O)Cc1ccccc1

| ion formed | atom | deprotonation enthalpy (kJ/mol) |
| --- | --- | --- |
| O=C([CH-]Br)C(O)Cc1ccccc1 | C | 1439 |
| O=C(CBr)[C-](O)Cc1ccccc1 | C | 1453 |
| O=C(CBr)C([O-])Cc1ccccc1 | O | 1479 |